Calculated conformers (isolated molecules, atoms numbered as in the SMILES, hydrogens last, ±0.1 kcal/mol)

**CC(C)(C)[C@@H](Br)CO**

conformer,shape,relative energy (kcal/mol)
1,C1-C2-C5-Br6 175°; C2-C5-C7-O8 172°; C5-C7-O8-H21 60°,0.00
2,C1-C2-C5-Br6 -179°; C2-C5-C7-O8 -64°; C5-C7-O8-H21 -59°,0.71
3,C1-C2-C5-Br6 -60°; C2-C5-C7-O8 74°; C5-C7-O8-H21 76°,2.98
4,C1-C2-C5-Br6 173°; C2-C5-C7-O8 165°; C5-C7-O8-H21 167°,3.13
5,C1-C2-C5-Br6 -63°; C2-C5-C7-O8 71°; C5-C7-O8-H21 159°,3.25

**Cc1ccc([C@@H]2C[N@@]2S)cc1**

conformer,shape,relative energy (kcal/mol)
1,C4-C5-C6-C7 49°; C7-N8-S9-H20 34°,0.00
2,C4-C5-C6-C7 49°; C7-N8-S9-H20 -118°,0.50

**OC/C=C\CC(F)(F)F**

conformer,shape,relative energy (kcal/mol)
1,H10-O1-C2-C3 -59°; O1-C2-C3-C4 -19°; C3-C4-C5-C6 105°; C4-C5-C6-F7 177°,0.00
2,H10-O1-C2-C3 -58°; O1-C2-C3-C4 120°; C3-C4-C5-C6 -115°; C4-C5-C6-F7 -56°,0.04
3,H10-O1-C2-C3 -57°; O1-C2-C3-C4 131°; C3-C4-C5-C6 94°; C4-C5-C6-F7 178°,0.22
4,H10-O1-C2-C3 -172°; O1-C2-C3-C4 -135°; C3-C4-C5-C6 -90°; C4-C5-C6-F7 -57°,0.66
5,H10-O1-C2-C3 54°; O1-C2-C3-C4 58°; C3-C4-C5-C6 131°; C4-C5-C6-F7 -61°,0.85

**CC(C)(C)[C@@H](O)CC(=O)CCO**

conformer,shape,relative energy (kcal/mol)
1,C1-C2-C5-O6 -63°; C2-C5-O6-H23 -69°; C2-C5-C7-C8 175°; C5-C7-C8-O9 -69°; C7-C8-C10-C11 -173°; hydrogen bond O12-H···O9 2.15 Å,0.00
2,C1-C2-C5-O6 178°; C2-C5-O6-H23 -172°; C2-C5-C7-C8 178°; C5-C7-C8-O9 6°; C7-C8-C10-C11 107°; hydrogen bond O6-H···O9 2.06 Å,0.22
3,C1-C2-C5-O6 56°; C2-C5-O6-H23 -69°; C2-C5-C7-C8 169°; C5-C7-C8-O9 -52°; C7-C8-C10-C11 -57°; hydrogen bond O12-H···O6 1.95 Å,0.61
4,C1-C2-C5-O6 61°; C2-C5-O6-H23 76°; C2-C5-C7-C8 -171°; C5-C7-C8-O9 119°; C7-C8-C10-C11 -179°; hydrogen bond O12-H···O9 2.18 Å,1.07
5,C1-C2-C5-O6 -177°; C2-C5-O6-H23 -66°; C2-C5-C7-C8 88°; C5-C7-C8-O9 24°; C7-C8-C10-C11 -176°; hydrogen bond O12-H···O9 2.19 Å,1.80

**FC[C@@H]1C=C1c1ccc(C(F)(F)F)cc1**

conformer,shape,relative energy (kcal/mol)
1,F1-C2-C3-C4 142°; C4-C5-C6-C7 -175°; C8-C9-C10-F11 -31°,0.00
2,F1-C2-C3-C4 -82°; C4-C5-C6-C7 -1°; C8-C9-C10-F11 40°,0.85
3,F1-C2-C3-C4 -82°; C4-C5-C6-C7 -4°; C8-C9-C10-F11 -152°,0.86
4,F1-C2-C3-C4 31°; C4-C5-C6-C7 0°; C8-C9-C10-F11 -152°,1.81

**CC(C)([C@@H]1Cc2ccccc2CS1)C(F)(F)F**

conformer,shape,relative energy (kcal/mol)
1,C1-C2-C4-C5 61°; C1-C2-C14-F15 -172°,0.00
2,C1-C2-C4-C5 68°; C1-C2-C14-F15 67°,0.09
3,C1-C2-C4-C5 -42°; C1-C2-C14-F15 -57°,1.51
4,C1-C2-C4-C5 -53°; C1-C2-C14-F15 58°,1.65
5,C1-C2-C4-C5 169°; C1-C2-C14-F15 49°,2.06